**Computed conformers of C[S@](=O)[P@@H]CS(C)(=O)=O (gas phase, atoms numbered as in the SMILES, hydrogens last, from a machine-learned potential, ±0.1 kcal/mol)**

conformer: shape, ΔE (kcal/mol)
1: C1-S2-P4-C5 96°; S2-P4-C5-S6 -110°; P4-C5-S6-C7 167°, 0.00
2: C1-S2-P4-C5 107°; S2-P4-C5-S6 -94°; P4-C5-S6-C7 132°, 0.50
3: C1-S2-P4-C5 91°; S2-P4-C5-S6 -109°; P4-C5-S6-C7 -69°, 0.68
4: C1-S2-P4-C5 83°; S2-P4-C5-S6 114°; P4-C5-S6-C7 -79°, 1.46
5: C1-S2-P4-C5 143°; S2-P4-C5-S6 81°; P4-C5-S6-C7 -165°, 3.02